A relaxed molecule: computed positions (bohr); atoms in the order of the SMILES, hydrogens last

22
C8H10FNO2
C 4.144 4.056 2.711
C 2.456 2.942 1.188
C 1.870 0.282 1.405
C 0.266 -1.071 -0.047
N -1.302 -0.110 -1.948
C -2.956 1.889 -1.640
C -4.783 2.202 -3.806
O -2.898 3.303 0.160
C 0.122 -3.865 0.131
O -1.163 -5.059 -1.344
C 1.660 -5.207 2.150
F 1.240 -7.752 2.026
H 4.602 6.035 2.520
H 5.086 3.006 4.194
H 1.505 4.024 -0.255
H 2.904 -0.734 2.849
H -1.879 -1.472 -3.155
H -6.362 3.342 -3.171
H -3.835 3.181 -5.350
H -5.459 0.393 -4.513
H 1.111 -4.534 4.020
H 3.670 -4.853 1.868

Bonds of each atom but hydrogen, with their lengths:
C1: C2 2.532, H13 2.040, H14 2.047
C2: C1 2.532, C3 2.732, H15 2.039
C3: C2 2.732, C4 2.552, H16 2.046
C4: C3 2.552, N5 2.645, C9 2.803
N5: C4 2.645, C6 2.613, H17 1.909
C6: N5 2.613, C7 2.851, O8 2.290
C7: C6 2.851, H18 2.048, H19 2.059, H20 2.057
O8: C6 2.290
C9: C4 2.803, O10 2.292, C11 2.871
O10: C9 2.292
C11: C9 2.871, F12 2.582, H21 2.062, H22 2.060
F12: C11 2.582

Double bonds: C1=C2, C3=C4, C6=O8, C9=O10

C3=C4 Z: C2 and N5 on the same side

SMILES: C=C/C=C(\NC(C)=O)C(=O)CF